A relaxed molecule, calculated positions (Å). Atoms in no particular order

Positions:
C1 0.58 0.88 0.16
H2 -1.18 -2.22 4.36
H3 -0.14 1.68 0.35
C4 0.31 1.17 -2.31
C5 -0.43 -0.16 -2.39
O6 -0.91 -0.63 1.31
H7 -2.46 -1.71 3.22
O8 -0.49 -3.02 1.71
O9 0.99 -1.32 2.71
H10 0.84 1.37 -3.24
H11 2.61 2.50 -0.30
S12 -0.32 -1.72 2.28
C13 1.30 1.18 -1.15
H14 -1.92 0.28 -0.88
H15 1.28 0.85 0.99
H16 -0.40 1.99 -2.15
H17 0.55 -1.26 -0.03
H18 0.28 -0.96 -2.61
C19 -1.15 -0.47 -1.07
H20 2.03 0.38 -1.33
C21 -0.16 -0.44 0.07
H22 2.44 2.70 -1.90
N23 1.93 2.49 -1.05
H24 -1.38 -0.49 3.97
C25 -1.46 -1.50 3.59
H26 -1.63 -1.44 -1.11
H27 -1.15 -0.15 -3.20

SMILES: CS(=O)(=O)O[C@H]1CCC[C@@H](N)C1